**Calculated binding of pairs of molecules (gas phase, best geometry found, against the relaxed molecules far apart, from a machine-learned potential, ±0.1 kcal/mol)**

pair: interaction energy (kcal/mol)
water (O) with glyoxal (O=CC=O): -5.3
Br/C=C/Br with water (O): -3.7
C#C/C(C)=C/[SiH3] with methane (C): -1.6
ammonium ([NH4+]) with urea (NC(N)=O): -33.2